Enthalpies of isomers, computed (isolated molecules, 298.15 K, from a machine-learned potential, ±0.01 eV):

C12H20OS

isomer: enthalpy above the lowest of these (eV)
C1CC[C@]23CCCO[C@@H]2CSC[C@@H]3C1: 0.000
C1CC[C@]23CCCO[C@H]2CSC[C@H]3C1: 0.059
C1CC[C@]23CCCO[C@H]2CSC[C@@H]3C1: 0.231
C1CC[C@]23CCCO[C@@H]2CSC[C@H]3C1: 0.395

C8H13FN2O2

CC(=O)N[C@]1(C(N)=O)CCC[C@@H]1F: 0.000
CC(=O)N[C@]1(C(N)=O)CCC[C@H]1F: 0.095

C8H17NO2

NC[C@H](O)C[C@@H]1CCCOC1: 0.000
NC[C@H](O)C[C@H]1CCCOC1: 0.062

C13H17NO

c1ccc(O[C@H]2CCC[C@H]3N[C@H]3C2)cc1: 0.000
c1ccc(O[C@H]2CCC[C@@H]3N[C@@H]3C2)cc1: 0.001
c1ccc(O[C@H]2CCC[C@H]3N[C@@H]3C2)cc1: 0.641
c1ccc(O[C@H]2CCC[C@@H]3N[C@H]3C2)cc1: 0.659

C7H13BrN2O

CC(=O)N[C@H]1CCC[C@H](Br)N1: 0.000
CC(=O)N[C@H]1CCC[C@@H](Br)N1: 0.092

C11H11F3N4O

C[C@H]1Cc2c(cnnc2C#N)[C@](F)(C(F)F)[C@@H]1NO: 0.000
C[C@H]1Cc2c(cnnc2C#N)[C@@](F)(C(F)F)[C@@H]1NO: 0.031
C[C@H]1Cc2c(cnnc2C#N)[C@](F)(C(F)F)[C@H]1NO: 0.061
C[C@H]1Cc2c(cnnc2C#N)[C@@](F)(C(F)F)[C@H]1NO: 0.092

C7H16NO4P

COP(=O)(OC)[C@H]1C[C@H](CN)CO1: 0.000
COP(=O)(OC)[C@H]1C[C@@H](CN)CO1: 0.006

C5H7ClO2S

CS[C@H]1C[C@H](Cl)OC1=O: 0.000
CS[C@H]1C[C@@H](Cl)OC1=O: 0.034